# Calculated acidities of CC(C)(F)CS (gas phase, 298.15 K, ±1.8 kJ/mol)

| ion formed | atom | deprotonation enthalpy (kJ/mol) |
| --- | --- | --- |
| CC(C)(F)C[S-] | S | 1453.3 |